## Isomers, calculated (isolated molecules, 298.15 K, machine-learned potential, ±0.3 kcal/mol)

### C18H28O2S

isomer	ΔH relative to the lowest isomer listed (kcal/mol)
O=C(C[C@]12CCC[C@H]1CCO2)[C@@H]1CC[C@@H]2CCCS[C@@H]2C1	0.0
O=C(C[C@]12CCC[C@H]1CCO2)[C@H]1CC[C@H]2CCCS[C@H]2C1	1.2
O=C(C[C@]12CCC[C@H]1CCO2)[C@H]1CC[C@H]2CCCS[C@@H]2C1	2.7
O=C(C[C@]12CCC[C@H]1CCO2)[C@@H]1CC[C@@H]2CCCS[C@H]2C1	4.4

### C9H18O

isomer	ΔH relative to the lowest isomer listed (kcal/mol)
CC(C)(C)[C@H]1CC[C@@H](O)C1	0.0
CC(C)(C)[C@H]1CC[C@H](O)C1	0.1